Bond dissociation enthalpies (calculated, isolated molecules, 298.15 K, some bonds left out, ±2 kJ/mol):

O=[N+]([O-])C1CCc2c(ccc3nnccc23)C1

bond	radicals formed	bond dissociation enthalpy (kJ/mol)
C-H	O=[N+]([O-])[C]1CCc2c(ccc3nnccc23)C1 + hydrogen atom, [H]	392
C-H	O=[N+]([O-])C1[CH]Cc2c(ccc3nnccc23)C1 + hydrogen atom, [H]	414
C-H	O=[N+]([O-])C1C[CH]c2c(ccc3nnccc23)C1 + hydrogen atom, [H]	355
C-H	O=[N+]([O-])C1CCc2c([c]cc3nnccc23)C1 + hydrogen atom, [H]	472
C-H	O=[N+]([O-])C1CCc2c(c[c]c3nnccc23)C1 + hydrogen atom, [H]	484
C-H	O=[N+]([O-])C1CCc2c(ccc3nn[c]cc23)C1 + hydrogen atom, [H]	463
C-H	O=[N+]([O-])C1CCc2c(ccc3nnc[c]c23)C1 + hydrogen atom, [H]	462
C-H	O=[N+]([O-])C1[CH]c2ccc3nnccc3c2CC1 + hydrogen atom, [H]	361

FCC1C=CCC=C1

bond	radicals formed	bond dissociation enthalpy (kJ/mol)
C-F	fluorine atom, [F] + [CH2]C1C=CCC=C1	476
C-C	[CH2]F + [CH]1C=CCC=C1	281
C-H	F[CH]C1C=CCC=C1 + hydrogen atom, [H]	419
C-H	FC[C]1C=CCC=C1 + hydrogen atom, [H]	316
C-H	FCC1[C]=CCC=C1 + hydrogen atom, [H]	460
C-H	FCC1C=[C]CC=C1 + hydrogen atom, [H]	459
C-H	FCC1C=C[CH]C=C1 + hydrogen atom, [H]	318

NCC(=O)c1cccc(O)c1

bond	radicals formed	bond dissociation enthalpy (kJ/mol)
C-N	amino radical, [NH2] + [CH2]C(=O)c1cccc(O)c1	338
C-C	[CH2]N + O=[C]c1cccc(O)c1	326
C-C	NC[C]=O + Oc1c[c]ccc1	410
C-O	NCC(=O)c1c[c]ccc1 + hydroxyl radical, [OH]	468
N-H	[NH]CC(=O)c1cccc(O)c1 + hydrogen atom, [H]	419
C-H	N[CH]C(=O)c1cccc(O)c1 + hydrogen atom, [H]	320
C-H	NCC(=O)c1[c]ccc(O)c1 + hydrogen atom, [H]	472
C-H	NCC(=O)c1c[c]cc(O)c1 + hydrogen atom, [H]	473
C-H	NCC(=O)c1cc[c]c(O)c1 + hydrogen atom, [H]	477
O-H	NCC(=O)c1cccc([O])c1 + hydrogen atom, [H]	372
C-H	NCC(=O)c1[c]c(O)ccc1 + hydrogen atom, [H]	473